# Calculated isomers of C6H8BrF3S (isolated molecules, 298.15 K, ±0.009 eV)

| isomer | relative enthalpy (eV) |
| --- | --- |
| FC(F)[C@@H]1CSCC[C@@]1(F)Br | 0.006 |
| FC(F)[C@@H]1CSCC[C@]1(F)Br | 0.000 |